Calculated positions (Å), a relaxed molecule. Atoms in the order of the SMILES, hydrogens last

atom x y z
C1 0.823 -1.698 1.628
C2 0.289 -0.314 1.291
C3 -0.117 -0.196 -0.164
O4 1.031 -0.433 -0.963
C5 -0.640 1.214 -0.464
O6 0.362 2.140 -0.542
N7 -1.376 1.116 -1.801
O8 -2.592 1.075 -1.771
O9 -0.683 1.012 -2.805
H10 1.703 -1.928 1.035
H11 1.092 -1.757 2.681
H12 0.071 -2.464 1.431
H13 -0.585 -0.086 1.904
H14 1.041 0.447 1.503
H15 -0.906 -0.921 -0.391
H16 0.762 -0.436 -1.889
H17 -1.404 1.540 0.235
H18 1.129 1.687 -0.918

SMILES: CC[C@H](O)[C@@H](O)[N+](=O)[O-]